**Conformers (calculated, isolated molecules, atoms numbered as in the SMILES, hydrogens last, ±0.1 kcal/mol)**

C1C[C@H]2CCC[C@H](OCCc3nnn[nH]3)[C@H]2C1:

{"conformer": "1", "shape": "C6-C7-O8-C9 82°; C7-O8-C9-C10 -177°; O8-C9-C10-C11 -61°; C9-C10-C11-N12 -135°; C2 on C3 axial; O8 on C7 equatorial; C17 on C16 equatorial; hydrogen bond N15-H···O8 2.21 Å", "relative_energy_kcal_per_mol": 0.00}
{"conformer": "2", "shape": "C6-C7-O8-C9 81°; C7-O8-C9-C10 -175°; O8-C9-C10-C11 63°; C9-C10-C11-N12 133°; C2 on C3 axial; O8 on C7 equatorial; C17 on C16 equatorial; hydrogen bond N15-H···O8 2.24 Å", "relative_energy_kcal_per_mol": 0.27}
{"conformer": "3", "shape": "C6-C7-O8-C9 71°; C7-O8-C9-C10 171°; O8-C9-C10-C11 -62°; C9-C10-C11-N12 -135°; C2 on C3 equatorial; O8 on C7 axial; C17 on C16 axial; hydrogen bond N15-H···O8 2.21 Å", "relative_energy_kcal_per_mol": 0.50}
{"conformer": "4", "shape": "C6-C7-O8-C9 152°; C7-O8-C9-C10 -88°; O8-C9-C10-C11 -60°; C9-C10-C11-N12 -144°; C2 on C3 equatorial; O8 on C7 axial; C17 on C16 axial; hydrogen bond N15-H···O8 2.16 Å", "relative_energy_kcal_per_mol": 1.63}
{"conformer": "5", "shape": "C6-C7-O8-C9 114°; C7-O8-C9-C10 -77°; O8-C9-C10-C11 -61°; C9-C10-C11-N12 -146°; C2 on C3 axial; O8 on C7 equatorial; C17 on C16 equatorial; hydrogen bond N15-H···O8 2.18 Å", "relative_energy_kcal_per_mol": 1.77}

C1C[C@H]2CCC[C@H](OCCc3nnn[nH]3)[C@@H]2C1:

{"conformer": "1", "shape": "C6-C7-O8-C9 75°; C7-O8-C9-C10 173°; O8-C9-C10-C11 63°; C9-C10-C11-N12 136°; C2 on C3 equatorial; O8 on C7 axial; C17 on C16 equatorial; hydrogen bond N15-H···O8 2.20 Å", "relative_energy_kcal_per_mol": 0.00}
{"conformer": "2", "shape": "C6-C7-O8-C9 87°; C7-O8-C9-C10 -173°; O8-C9-C10-C11 -60°; C9-C10-C11-N12 -135°; C2 on C3 equatorial; O8 on C7 axial; C17 on C16 equatorial; hydrogen bond N15-H···O8 2.19 Å", "relative_energy_kcal_per_mol": 0.28}
{"conformer": "3", "shape": "C6-C7-O8-C9 127°; C7-O8-C9-C10 -179°; O8-C9-C10-C11 -63°; C9-C10-C11-N12 -132°; C2 on C3 equatorial; O8 on C7 axial; C17 on C16 equatorial; hydrogen bond N15-H···O8 2.24 Å", "relative_energy_kcal_per_mol": 0.69}
{"conformer": "4", "shape": "C6-C7-O8-C9 124°; C7-O8-C9-C10 -79°; O8-C9-C10-C11 -60°; C9-C10-C11-N12 -146°; C2 on C3 equatorial; O8 on C7 axial; C17 on C16 equatorial; hydrogen bond N15-H···O8 2.17 Å", "relative_energy_kcal_per_mol": 1.63}